## Electron affinities of radicals, computed (isolated molecules, 298.15 K, ±0.5 kcal/mol)

radical: anion; electron affinity (kcal/mol)
- CC([O])CP(C)(C)=O: CC([O-])CP(C)(C)=O; 61.1